Geometry and vibrations of CO[C@@]1([C@@H](C)CF)C[C@H](Cl)SS[C@@H](B(O)O)C1, C9H17BClFO3S2 (calculated, isolated molecules, Å, at the energy minimum)

34
C9H17BClFO3S2
H -2.11 -0.99 2.46
C -1.78 0.04 2.59
C 0.08 -2.36 1.29
O 3.44 1.41 -2.59
H -2.57 0.72 2.25
H -0.90 -1.40 -1.88
H -1.50 0.56 -1.27
S 1.18 2.84 -1.11
C -0.67 -1.50 0.29
C 1.32 1.02 -1.14
H -0.98 2.60 0.88
H 0.75 -1.76 -1.33
C -1.51 2.31 -0.02
C -1.54 0.79 -0.20
H -0.10 -2.06 2.32
B 2.76 0.63 -1.71
H -2.50 0.42 0.15
C -0.31 -1.93 -1.13
C -0.45 0.01 0.55
H 1.65 -0.45 0.39
S -0.80 3.18 -1.45
H 0.62 0.67 -1.91
C 1.01 0.42 0.24
Cl -3.18 2.93 0.13
H 4.14 -0.72 -1.76
H 1.30 1.15 0.99
O -0.54 0.30 1.96
F -0.36 -3.68 1.15
H 1.15 -2.36 1.10
O 3.30 -0.56 -1.33
H -1.74 -1.71 0.45
H -0.51 -2.99 -1.24
H -1.61 0.22 3.65
H 2.98 2.23 -2.79

Harmonic vibrations (cm^-1): 33, 54, 55, 65, 74, 86, 117, 138, 154, 168, 186, 204, 226, 239, 258, 270, 280, 295, 309, 329, 365, 370, 379, 430, 438, 472, 495, 530, 552, 579, 597, 618, 651, 719, 740, 755, 801, 836, 863, 895, 937, 944, 1002, 1024, 1033, 1045, 1046, 1062, 1087, 1104, 1124, 1135, 1160, 1172, 1186, 1193, 1206, 1214, 1236, 1256, 1287, 1293, 1312, 1356, 1363, 1371, 1380, 1402, 1419, 1434, 1437, 1476, 1491, 1494, 1507, 1514, 1520, 1523, 1535, 3016, 3033, 3035, 3043, 3065, 3071, 3073, 3082, 3111, 3115, 3118, 3123, 3132, 3137, 3140, 3813, 3847
Zero-point energy: 169.9 kcal/mol
Entropy at 298.15 K (vibrations below 60 cm^-1 counted as 60): 597.5 J/(mol K)
Rotational constants (GHz): 0.347, 0.318, 0.187